Conformers of COC(=O)c1cccc(CO)c1-c1ccccc1, calculated (gas phase, atoms numbered as in the SMILES, hydrogens last, machine-learned potential, ±0.4 kJ/mol):

conformer: shape, relative energy (kJ/mol)
1: C1-O2-C3-O4 3°; O2-C3-C5-C6 -149°; C8-C9-C10-O11 -109°; C9-C10-O11-H27 -68°; C9-C12-C13-C14 -103°, 0.00
2: C1-O2-C3-O4 1°; O2-C3-C5-C6 29°; C8-C9-C10-O11 -108°; C9-C10-O11-H27 -69°; C9-C12-C13-C14 -101°, 0.81
3: C1-O2-C3-O4 3°; O2-C3-C5-C6 -143°; C8-C9-C10-O11 -17°; C9-C10-O11-H27 -67°; C9-C12-C13-C14 69°, 1.93
4: C1-O2-C3-O4 5°; O2-C3-C5-C6 -140°; C8-C9-C10-O11 -7°; C9-C10-O11-H27 179°; C9-C12-C13-C14 -109°, 3.03
5: C1-O2-C3-O4 1°; O2-C3-C5-C6 30°; C8-C9-C10-O11 -4°; C9-C10-O11-H27 179°; C9-C12-C13-C14 -101°, 4.30